## Computed conformers (isolated molecules, atoms numbered as in the SMILES, hydrogens last, ±0.1 kcal/mol)

### C=C/C=C(/NC(C)=O)C(=O)[SiH3]

| conformer | shape | ΔE (kcal/mol) |
| --- | --- | --- |
| 1 | C1-C2-C3-C4 177°; C3-C4-N5-C6 1°; C4-N5-C6-C7 178°; C3-C4-C9-O10 175°; hydrogen bond N5-H···O10 2.01 Å | 0.00 |
| 2 | C1-C2-C3-C4 -45°; C3-C4-N5-C6 -3°; C4-N5-C6-C7 -178°; C3-C4-C9-O10 166° | 1.11 |
| 3 | C1-C2-C3-C4 179°; C3-C4-N5-C6 -2°; C4-N5-C6-C7 -177°; C3-C4-C9-O10 179°; hydrogen bond N5-H···O10 2.00 Å | 1.82 |

### C=C/C=C(\NC(C)=O)C(=O)[SiH3]

| conformer | shape | ΔE (kcal/mol) |
| --- | --- | --- |
| 1 | C1-C2-C3-C4 -177°; C3-C4-N5-C6 -49°; C4-N5-C6-C7 -165°; C3-C4-C9-O10 -172° | 0.00 |
| 2 | C1-C2-C3-C4 175°; C3-C4-N5-C6 147°; C4-N5-C6-C7 -179°; C3-C4-C9-O10 -26° | 2.13 |
| 3 | C1-C2-C3-C4 174°; C3-C4-N5-C6 -59°; C4-N5-C6-C7 6°; C3-C4-C9-O10 -169° | 3.49 |
| 4 | C1-C2-C3-C4 17°; C3-C4-N5-C6 51°; C4-N5-C6-C7 167°; C3-C4-C9-O10 171° | 4.24 |

### CC(=O)C(C)(C)CS

| conformer | shape | ΔE (kcal/mol) |
| --- | --- | --- |
| 1 | C1-C2-C4-C5 36°; C2-C4-C7-S8 -64°; C4-C7-S8-H20 75° | 0.00 |
| 2 | C1-C2-C4-C5 -75°; C2-C4-C7-S8 57°; C4-C7-S8-H20 67° | 1.02 |
| 3 | C1-C2-C4-C5 -76°; C2-C4-C7-S8 178°; C4-C7-S8-H20 77° | 1.49 |
| 4 | C1-C2-C4-C5 56°; C2-C4-C7-S8 -58°; C4-C7-S8-H20 63° | 1.83 |
| 5 | C1-C2-C4-C5 160°; C2-C4-C7-S8 180°; C4-C7-S8-H20 75° | 1.86 |

### C=C/C=C/[C@H]1C[C@@H]1Oc1ccccc1

| conformer | shape | ΔE (kcal/mol) |
| --- | --- | --- |
| 1 | C1-C2-C3-C4 -180°; C3-C4-C5-C6 153°; C6-C7-O8-C9 -149°; C7-O8-C9-C10 -177° | 0.00 |
| 2 | C1-C2-C3-C4 179°; C3-C4-C5-C6 -8°; C6-C7-O8-C9 -152°; C7-O8-C9-C10 0° | 0.84 |
| 3 | C1-C2-C3-C4 180°; C3-C4-C5-C6 15°; C6-C7-O8-C9 84°; C7-O8-C9-C10 178° | 1.53 |
| 4 | C1-C2-C3-C4 179°; C3-C4-C5-C6 -95°; C6-C7-O8-C9 81°; C7-O8-C9-C10 0° | 2.08 |

### C=C[C@H](OC/C=C/C(C)C)c1ccncc1

| conformer | shape | ΔE (kcal/mol) |
| --- | --- | --- |
| 1 | C1-C2-C3-O4 1°; C2-C3-O4-C5 173°; C3-O4-C5-C6 -65°; O4-C5-C6-C7 119°; C6-C7-C8-C9 -124° | 0.00 |
| 2 | C1-C2-C3-O4 -121°; C2-C3-O4-C5 77°; C3-O4-C5-C6 79°; O4-C5-C6-C7 8°; C6-C7-C8-C9 -120° | 0.24 |
| 3 | C1-C2-C3-O4 -126°; C2-C3-O4-C5 147°; C3-O4-C5-C6 64°; O4-C5-C6-C7 -118°; C6-C7-C8-C9 -2° | 0.35 |
| 4 | C1-C2-C3-O4 1°; C2-C3-O4-C5 168°; C3-O4-C5-C6 -178°; O4-C5-C6-C7 -123°; C6-C7-C8-C9 -120° | 0.47 |
| 5 | C1-C2-C3-O4 0°; C2-C3-O4-C5 168°; C3-O4-C5-C6 180°; O4-C5-C6-C7 -126°; C6-C7-C8-C9 -2° | 0.76 |

### C=C[C@H](OC/C=C\C(C)C)c1ccncc1

| conformer | shape | ΔE (kcal/mol) |
| --- | --- | --- |
| 1 | C1-C2-C3-O4 0°; C2-C3-O4-C5 169°; C3-O4-C5-C6 -70°; O4-C5-C6-C7 117°; C6-C7-C8-C9 -130° | 0.00 |
| 2 | C1-C2-C3-O4 -125°; C2-C3-O4-C5 169°; C3-O4-C5-C6 -69°; O4-C5-C6-C7 114°; C6-C7-C8-C9 110° | 0.20 |
| 3 | C1-C2-C3-O4 -127°; C2-C3-O4-C5 166°; C3-O4-C5-C6 166°; O4-C5-C6-C7 -115°; C6-C7-C8-C9 -116° | 1.28 |
| 4 | C1-C2-C3-O4 10°; C2-C3-O4-C5 79°; C3-O4-C5-C6 70°; O4-C5-C6-C7 -111°; C6-C7-C8-C9 -113° | 1.50 |
| 5 | C1-C2-C3-O4 -121°; C2-C3-O4-C5 71°; C3-O4-C5-C6 180°; O4-C5-C6-C7 -112°; C6-C7-C8-C9 -119° | 1.66 |